## Computed electron affinities of radicals (isolated molecules, 298.15 K, machine-learned potential, ±0.5 kcal/mol)

| radical | anion | electron affinity (kcal/mol) |
| --- | --- | --- |
| CC(=O)NCC([NH])O | CC(=O)NCC([NH-])O | 42.3 |
| C=C(c1ccc([NH])cc1)C1CO1 | C=C(c1ccc([NH-])cc1)C1CO1 | 44.9 |
| CC(C)CNS(=O)(=O)[CH]F | CC(C)CNS(=O)(=O)[CH-]F | 47.5 |
| [CH2]C(=O)NCC(N)O | [CH2-]C(=O)NCC(N)O | 48.7 |
| CC(=O)NCC(N)[O] | CC(=O)NCC(N)[O-] | 61.9 |
| CC(=O)[N]CC(N)O | CC(=O)[N-]CC(N)O | 73.1 |
| CC(C)C[N]S(=O)(=O)CF | CC(C)C[N-]S(=O)(=O)CF | 74.9 |